Reaction enthalpies from bond strengths (calculated, gas phase, 298.15 K, bond dissociation enthalpies in kcal/mol, ±0.5 kcal/mol)

OC(S)c1ccco1 + Cl (hydrogen chloride) → Clc1ccco1 (2-chlorofuran) + OCS
Broken: C-C in OC(S)c1ccco1 103.6, Cl-H in Cl (hydrogen chloride) 103.0
Formed: C-Cl in Clc1ccco1 (2-chlorofuran) 101.1, C-H in OCS 92.9
ΔH = 206.6 - 194.0 = 12.6 kcal/mol

OC(S)c1ccncc1 + OO (hydrogen peroxide) → OC(O)S + Oc1ccncc1
Broken: C-C in OC(S)c1ccncc1 95.7, O-O in OO (hydrogen peroxide) 50.1
Formed: C-O in OC(O)S 94.5, C-O in Oc1ccncc1 112.4
ΔH = 145.8 - 206.9 = -61.1 kcal/mol